Enthalpies of isomers, computed (isolated molecules, 298.15 K)

C7H13NO2 (±0.009 eV):

isomer            ΔH relative to the lowest isomer listed (eV)
CC(=O)CC/N=C\CCO  0.131
CC(=O)CC/N=C/CCO  0.000

C14H15Cl (±0.011 eV):

isomer                       ΔH relative to the lowest isomer listed (eV)
Clc1ccc(/C=C\C=C\C2CCC2)cc1  0.101
Clc1ccc(/C=C/C=C/C2CCC2)cc1  0.000
Clc1ccc(/C=C/C=C\C2CCC2)cc1  0.055
Clc1ccc(/C=C\C=C/C2CCC2)cc1  0.162

C12H20ClNS (±0.011 eV):

isomer                                               ΔH relative to the lowest isomer listed (eV)
CC(C)(C)[C@@H]1C[C@@H]2CC[C@H](Cl)[C@@]23S[C@@H]3N1  1.889
CC(C)(C)[C@@H]1C[C@@H]2CC[C@@H](Cl)[C@@]23S[C@H]3N1  0.000
CC(C)(C)[C@@H]1C[C@H]2CC[C@@H](Cl)[C@]23S[C@H]3N1    1.860

C9H17NO (±0.02 eV):

isomer                       ΔH relative to the lowest isomer listed (eV)
CC(=O)[C@@H]1CCC[C@H]1N(C)C  1.368
CC(=O)N[C@@H]1CCCC[C@H]1C    0.000
CC[C@@H]1CCC[C@H]1NC(C)=O    0.272